# Computed electron affinities of radicals (gas phase, 298.15 K, from a machine-learned potential, ±0.02 eV)

radical	anion	electron affinity (eV)
[O]CCOC(=O)NCO	O=C(NCO)OCC[O-]	2.198
[O]CNC(=O)OCS	O=C(NC[O-])OCS	2.633
[O]CNC(=O)OCO	O=C(NC[O-])OCO	2.652
[O]CNC(=O)OCCl	O=C(NC[O-])OCCl	2.701
[O]CNC(=O)OCCO	O=C(NC[O-])OCCO	2.719
O=C(NCO)OC[S]	O=C(NCO)OC[S-]	2.848
[O]CNC(=O)OC[N+](=O)[O-]	O=C(NC[O-])OC[N+](=O)[O-]	2.854
O=C(NCF)OC[S]	O=C(NCF)OC[S-]	2.871
O=C([N]CO)OCS	O=C([N-]CO)OCS	3.278
O=C([N]CO)OCCO	O=C([N-]CO)OCCO	3.301
O=C([N]CO)OCO	O=C([N-]CO)OCO	3.323
O=C([N]CF)OCS	O=C([N-]CF)OCS	3.367
O=C([N]CO)OCCl	O=C([N-]CO)OCCl	3.368
O=C([N]CO)OC[N+](=O)[O-]	O=C([N-]CO)OC[N+](=O)[O-]	3.639